# Computed conformers (gas phase, atoms numbered as in the SMILES, hydrogens last, ±0.004 eV)

## C=C(CO/C=C\C)Oc1ccccc1

conformer: shape | ΔE (eV)
1: C1-C2-C3-O4 2°; C2-C3-O4-C5 79°; C3-O4-C5-C6 -169°; C1-C2-O8-C9 4°; C2-O8-C9-C10 -101° | 0.000
2: C1-C2-C3-O4 106°; C2-C3-O4-C5 81°; C3-O4-C5-C6 -157°; C1-C2-O8-C9 -20°; C2-O8-C9-C10 -73° | 0.025
3: C1-C2-C3-O4 9°; C2-C3-O4-C5 80°; C3-O4-C5-C6 -164°; C1-C2-O8-C9 -110°; C2-O8-C9-C10 -158° | 0.045
4: C1-C2-C3-O4 10°; C2-C3-O4-C5 80°; C3-O4-C5-C6 -159°; C1-C2-O8-C9 -110°; C2-O8-C9-C10 22° | 0.046
5: C1-C2-C3-O4 128°; C2-C3-O4-C5 -65°; C3-O4-C5-C6 155°; C1-C2-O8-C9 136°; C2-O8-C9-C10 -42° | 0.063

## C=Cc1ccc(C(F)(F)N(/C=N\O)C(C)(C)C)c([N+](=O)[O-])n1

1: C1-C2-C3-C4 -180°; C5-C6-C7-F8 136°; C6-C7-N10-C11 -4°; C7-N10-C11-N12 77°; C11-N12-O13-H29 177° | 0.000
2: C1-C2-C3-C4 -2°; C5-C6-C7-F8 136°; C6-C7-N10-C11 -4°; C7-N10-C11-N12 77°; C11-N12-O13-H29 178° | 0.040
3: C1-C2-C3-C4 10°; C5-C6-C7-F8 -26°; C6-C7-N10-C11 -57°; C7-N10-C11-N12 105°; C11-N12-O13-H29 1°; hydrogen bond O13-H···O20 2.14 Å | 0.060

## O=C(O)[C@@H](CCO)NCO

1: O1-C2-O3-H11 4°; O1-C2-C4-C5 91°; C2-C4-C5-C6 -47°; C4-C5-C6-O7 -51°; C5-C6-O7-H17 80°; hydrogen bond O7-H···O1 2.19 Å | 0.000
2: O1-C2-O3-H11 0°; O1-C2-C4-C5 -114°; C2-C4-C5-C6 63°; C4-C5-C6-O7 178°; C5-C6-O7-H17 64° | 0.064
3: O1-C2-O3-H11 -1°; O1-C2-C4-C5 -133°; C2-C4-C5-C6 -167°; C4-C5-C6-O7 62°; C5-C6-O7-H17 -173° | 0.064
4: O1-C2-O3-H11 0°; O1-C2-C4-C5 28°; C2-C4-C5-C6 68°; C4-C5-C6-O7 68°; C5-C6-O7-H17 -53°; hydrogen bond O7-H···N8 2.00 Å | 0.069
5: O1-C2-O3-H11 -1°; O1-C2-C4-C5 -98°; C2-C4-C5-C6 -164°; C4-C5-C6-O7 -68°; C5-C6-O7-H17 179°; hydrogen bond N8-H···O7 2.10 Å | 0.074

## CC#CCC(=O)/C=C/OC(F)(F)F

1: C3-C4-C5-O6 132°; C4-C5-C7-C8 -178°; C7-C8-O9-C10 179°; C8-O9-C10-F11 59° | 0.000
2: C3-C4-C5-O6 134°; C4-C5-C7-C8 -179°; C7-C8-O9-C10 176°; C8-O9-C10-F11 179° | 0.001
3: C3-C4-C5-O6 120°; C4-C5-C7-C8 2°; C7-C8-O9-C10 -177°; C8-O9-C10-F11 -60° | 0.012
4: C3-C4-C5-O6 133°; C4-C5-C7-C8 -179°; C7-C8-O9-C10 -2°; C8-O9-C10-F11 61° | 0.034

## COC(=O)c1ccc2c(C(F)(F)F)c[nH]c2c1

1: C1-O2-C3-O4 0°; O2-C3-C5-C6 0°; C8-C9-C10-F11 59° | 0.000
2: C1-O2-C3-O4 0°; O2-C3-C5-C6 -180°; C8-C9-C10-F11 60° | 0.013

## C#C/C=C\C=O

conformer: shape; ΔE (eV)
1: C3-C4-C5-O6 180°; 0.000
2: C3-C4-C5-O6 0°; 0.149